Computed reaction energies (isolated molecules, 298.15 K, ±4 kJ/mol)

reaction: type | reaction enthalpy (kJ/mol)
- CN(C)c1ccc2cccc(CN)c2c1 + ClCl (chlorine) -> CN(C)c1ccc2cccc(CN)c2c1Cl + Cl (hydrogen chloride): chlorination of the aromatic ring | -85.6
- CN(C)c1ccc2cccc(CN)c2c1 + ClCl (chlorine) -> CN(CCl)c1ccc2cccc(CN)c2c1 + Cl (hydrogen chloride): chlorination of a saturated carbon | -141.1